**Proton affinities of C#Cc1cccc(C(=O)CBr)c1, computed (isolated molecules, 298.15 K, machine-learned potential, ±0.02 eV)**

ion formed,atom,proton affinity (eV)
C#Cc1cccc(C(=[OH+])CBr)c1,O,8.787